Conformers of C/N=C(/Cc1ccc(C#N)cc1)[S@](C)=O, calculated (isolated molecules, atoms numbered as in the SMILES, hydrogens last, from a machine-learned potential, ±0.004 eV)

conformer: shape | ΔE (eV)
1: N2-C3-C4-C5 101°; C3-C4-C5-C6 106°; N2-C3-S13-C14 -82° | 0.000
2: N2-C3-C4-C5 -86°; C3-C4-C5-C6 80°; N2-C3-S13-C14 -82° | 0.040